## Computed enthalpies of homolysis (gas phase, 298.15 K, some bonds left out, machine-learned potential, ±2 kJ/mol)

### NC1CCCC(Br)O1

| bond | radicals formed | enthalpy of homolysis (kJ/mol) |
| --- | --- | --- |
| N-H | [NH]C1CCCC(Br)O1 + [H] | 432 |
| C-H | NC1[CH]CCC(Br)O1 + [H] | 421 |
| C-H | NC1C[CH]CC(Br)O1 + [H] | 417 |
| C-H | NC1CCC[C](Br)O1 + [H] | 409 |
| C-H | N[C]1CCCC(Br)O1 + [H] | 399 |
| C-N | [NH2] + BrC1CCC[CH]O1 | 385 |
| C-Br | NC1CCC[CH]O1 + [Br] | 298 |

### NC1CCCC(C(=O)O)O1

| bond | radicals formed | enthalpy of homolysis (kJ/mol) |
| --- | --- | --- |
| O-H | NC1CCCC(C([O])=O)O1 + [H] | 464 |
| C-O | NC1CCCC([C]=O)O1 + [OH] | 459 |
| N-H | [NH]C1CCCC(C(=O)O)O1 + [H] | 434 |
| C-H | NC1[CH]CCC(C(=O)O)O1 + [H] | 422 |
| C-H | NC1CC[CH]C(C(=O)O)O1 + [H] | 422 |
| C-H | NC1C[CH]CC(C(=O)O)O1 + [H] | 415 |
| C-H | N[C]1CCCC(C(=O)O)O1 + [H] | 400 |
| C-N | [NH2] + O=C(O)C1CCC[CH]O1 | 382 |
| C-C | NC1CCC[CH]O1 + O=[C]O | 371 |